**Bond dissociation enthalpies, calculated (isolated molecules, 298.15 K, some bonds left out, ±2 kJ/mol)**

NCCOC(=O)c1cccc(C(=O)O)c1

bond	radicals formed	bond dissociation enthalpy (kJ/mol)
C-N	amino radical, [NH2] + [CH2]COC(=O)c1cccc(C(=O)O)c1	365.0
C-C	[CH2]N + [CH2]OC(=O)c1cccc(C(=O)O)c1	347.4
C-O	[CH2]CN + [O]C(=O)c1cccc(C(=O)O)c1	381.7
C-O	NCC[O] + O=[C]c1cccc(C(=O)O)c1	422.3
C-C	NCCO[C]=O + O=C(O)c1c[c]ccc1	449.8
C-C	NCCOC(=O)c1c[c]ccc1 + O=[C]O	447.2
C-O	NCCOC(=O)c1cccc([C]=O)c1 + hydroxyl radical, [OH]	459.6
N-H	[NH]CCOC(=O)c1cccc(C(=O)O)c1 + hydrogen atom, [H]	422.1
C-H	N[CH]COC(=O)c1cccc(C(=O)O)c1 + hydrogen atom, [H]	384.6
C-H	NC[CH]OC(=O)c1cccc(C(=O)O)c1 + hydrogen atom, [H]	411.3
C-H	NCCOC(=O)c1[c]ccc(C(=O)O)c1 + hydrogen atom, [H]	476.7
C-H	NCCOC(=O)c1c[c]cc(C(=O)O)c1 + hydrogen atom, [H]	474.3
C-H	NCCOC(=O)c1cc[c]c(C(=O)O)c1 + hydrogen atom, [H]	477.0
O-H	NCCOC(=O)c1cccc(C([O])=O)c1 + hydrogen atom, [H]	459.5
C-H	NCCOC(=O)c1[c]c(C(=O)O)ccc1 + hydrogen atom, [H]	480.2

O=[N+]([O-])c1cocc1O

bond	radicals formed	bond dissociation enthalpy (kJ/mol)
C-O	O=[N+]([O-])c1[c]coc1 + hydroxyl radical, [OH]	497.9
C-H	O=[N+]([O-])c1[c]occ1O + hydrogen atom, [H]	509.1
C-H	O=[N+]([O-])c1co[c]c1O + hydrogen atom, [H]	513.6
O-H	[O]c1cocc1[N+](=O)[O-] + hydrogen atom, [H]	379.4
C-N	O=[N+][O-] + Oc1[c]coc1	339.7

CN(C)C=CCC1CC1

bond	radicals formed	bond dissociation enthalpy (kJ/mol)
C-N	methyl radical, [CH3] + C[N]C=CCC1CC1	278.8
C-N	C[N]C + [CH]=CCC1CC1	397.6
C-C	[CH]=CN(C)C + [CH2]C1CC1	411.3
C-C	[CH2]C=CN(C)C + [CH]1CC1	342.6
C-H	[CH2]N(C)C=CCC1CC1 + hydrogen atom, [H]	379.8
C-H	CN(C)[C]=CCC1CC1 + hydrogen atom, [H]	447.0
C-H	CN(C)C=[C]CC1CC1 + hydrogen atom, [H]	459.8
C-H	CN(C)C=C[CH]C1CC1 + hydrogen atom, [H]	343.7
C-H	CN(C)C=CC[C]1CC1 + hydrogen atom, [H]	446.1
C-H	CN(C)C=CCC1[CH]C1 + hydrogen atom, [H]	454.9

FC(F)(F)OC(Br)CBr

bond	radicals formed	bond dissociation enthalpy (kJ/mol)
C-F	fluorine atom, [F] + F[C](F)OC(Br)CBr	535.0
C-O	[O]C(F)(F)F + Br[CH]CBr	387.3
C-Br	FC(F)(F)O[CH]CBr + bromine atom, [Br]	268.7
C-C	FC(F)(F)O[CH]Br + [CH2]Br	377.9
C-Br	[CH2]C(Br)OC(F)(F)F + bromine atom, [Br]	286.0
C-H	FC(F)(F)O[C](Br)CBr + hydrogen atom, [H]	407.2
C-H	FC(F)(F)OC(Br)[CH]Br + hydrogen atom, [H]	415.3